Conformers, calculated (gas phase, atoms numbered as in the SMILES, hydrogens last, ±0.4 kJ/mol):

O[C@@H]1C[C@@H]([C@@H](O)c2ccn[nH]2)[C@@H]2C[C@H]3CCN[C@@H]3[C@@H]21

conformer,shape,energy above the lowest (kJ/mol)
1,H20-O1-C2-C3 161°; C3-C4-C5-O6 60°; C4-C5-O6-H26 -168°; C4-C5-C7-C8 84°; hydrogen bond O1-H···N17 1.96 Å,0.00
2,H20-O1-C2-C3 161°; C3-C4-C5-O6 179°; C4-C5-O6-H26 179°; C4-C5-C7-C8 108°; hydrogen bond O1-H···N17 1.96 Å,1.99
3,H20-O1-C2-C3 162°; C3-C4-C5-O6 -65°; C4-C5-O6-H26 -40°; C4-C5-C7-C8 82°; hydrogen bond O1-H···N17 1.97 Å,3.25
4,H20-O1-C2-C3 162°; C3-C4-C5-O6 58°; C4-C5-O6-H26 175°; C4-C5-C7-C8 -102°; hydrogen bond O1-H···N17 1.97 Å,5.30

O[C@@H]1C[C@H]([C@@H](O)c2ccn[nH]2)[C@H]2C[C@@H]3CCN[C@@H]3[C@H]21

conformer,shape,energy above the lowest (kJ/mol)
1,H20-O1-C2-C3 177°; C3-C4-C5-O6 -65°; C4-C5-O6-H26 47°; C4-C5-C7-C8 40°; hydrogen bond O6-H···O1 1.80 Å,0.00
2,H20-O1-C2-C3 176°; C3-C4-C5-O6 -63°; C4-C5-O6-H26 47°; C4-C5-C7-C8 39°; hydrogen bond O6-H···O1 1.83 Å,0.30
3,H20-O1-C2-C3 175°; C3-C4-C5-O6 34°; C4-C5-O6-H26 -76°; C4-C5-C7-C8 39°; hydrogen bond O6-H···O1 2.12 Å,0.40
4,H20-O1-C2-C3 80°; C3-C4-C5-O6 -81°; C4-C5-O6-H26 178°; C4-C5-C7-C8 107°; hydrogen bond O1-H···O6 1.87 Å; hydrogen bond N11-H···O1 2.11 Å,1.87
5,H20-O1-C2-C3 -71°; C3-C4-C5-O6 178°; C4-C5-O6-H26 -180°; C4-C5-C7-C8 105°,7.13

O[C@@H]1C[C@@H](C[C@@H]2CCCNCC2)N[C@@H]2CCCCC[C@@H]12

conformer,shape,energy above the lowest (kJ/mol)
1,H21-O1-C2-C3 67°; C3-C4-C5-C6 -180°; C4-C5-C6-C7 -179°; hydrogen bond O1-H···N13 2.09 Å,0.00
2,H21-O1-C2-C3 68°; C3-C4-C5-C6 -57°; C4-C5-C6-C7 -62°; hydrogen bond O1-H···N13 2.11 Å,1.29
3,H21-O1-C2-C3 -173°; C3-C4-C5-C6 172°; C4-C5-C6-C7 -179°; O1 on C2 equatorial; C5 on C4 axial; C15 on C14 equatorial; C19 on C20 equatorial,3.33
4,H21-O1-C2-C3 53°; C3-C4-C5-C6 -55°; C4-C5-C6-C7 -63°; O1 on C2 equatorial; C5 on C4 axial; C15 on C14 equatorial; C19 on C20 equatorial,7.61
5,H21-O1-C2-C3 -56°; C3-C4-C5-C6 -59°; C4-C5-C6-C7 -53°; O1 on C2 equatorial; C5 on C4 axial; C15 on C14 equatorial; C19 on C20 equatorial,8.51

O[C@@H]1C[C@@H](C[C@@H]2CCCNCC2)N[C@H]2CCCCC[C@H]12

conformer,shape,energy above the lowest (kJ/mol)
1,H21-O1-C2-C3 -180°; C3-C4-C5-C6 179°; C4-C5-C6-C7 -92°; O1 on C2 axial; C5 on C4 equatorial; C15 on C14 equatorial; C19 on C20 equatorial,0.00
2,H21-O1-C2-C3 -60°; C3-C4-C5-C6 -66°; C4-C5-C6-C7 77°; O1 on C2 axial; C5 on C4 equatorial; C15 on C14 equatorial; C19 on C20 equatorial,6.19
3,H21-O1-C2-C3 57°; C3-C4-C5-C6 -61°; C4-C5-C6-C7 -67°; O1 on C2 axial; C5 on C4 equatorial; C15 on C14 equatorial; C19 on C20 equatorial,6.97
4,H21-O1-C2-C3 54°; C3-C4-C5-C6 180°; C4-C5-C6-C7 -93°; O1 on C2 axial; C5 on C4 equatorial; C15 on C14 equatorial; C19 on C20 equatorial,10.65
5,H21-O1-C2-C3 -54°; C3-C4-C5-C6 -89°; C4-C5-C6-C7 61°; O1 on C2 axial; C5 on C4 equatorial; C15 on C14 equatorial; C19 on C20 equatorial,13.03

O[C@@H]1C[C@@H](C[C@H]2CCCNCC2)N[C@@H]2CCCCC[C@@H]12

conformer,shape,energy above the lowest (kJ/mol)
1,H21-O1-C2-C3 -55°; C3-C4-C5-C6 170°; C4-C5-C6-C7 63°; O1 on C2 equatorial; C5 on C4 axial; C15 on C14 equatorial; C19 on C20 equatorial,0.00
2,H21-O1-C2-C3 54°; C3-C4-C5-C6 -62°; C4-C5-C6-C7 93°; O1 on C2 equatorial; C5 on C4 axial; C15 on C14 equatorial; C19 on C20 equatorial,5.97
3,H21-O1-C2-C3 -177°; C3-C4-C5-C6 -57°; C4-C5-C6-C7 -180°; O1 on C2 equatorial; C5 on C4 axial; C15 on C14 equatorial; C19 on C20 equatorial,7.08
4,H21-O1-C2-C3 -169°; C3-C4-C5-C6 -179°; C4-C5-C6-C7 -80°; O1 on C2 equatorial; C5 on C4 axial; C15 on C14 equatorial; C19 on C20 equatorial,8.40
5,H21-O1-C2-C3 -53°; C3-C4-C5-C6 -172°; C4-C5-C6-C7 -80°; O1 on C2 equatorial; C5 on C4 axial; C15 on C14 equatorial; C19 on C20 equatorial,8.67

O[C@@H]1C[C@H](C[C@@H]2CCCNCC2)N[C@@H]2CCCCC[C@@H]12

conformer,shape,energy above the lowest (kJ/mol)
1,H21-O1-C2-C3 -52°; C3-C4-C5-C6 -176°; C4-C5-C6-C7 -62°; O1 on C2 equatorial; C5 on C4 equatorial; C15 on C14 equatorial; C19 on C20 equatorial,0.00
2,H21-O1-C2-C3 56°; C3-C4-C5-C6 57°; C4-C5-C6-C7 -179°; O1 on C2 equatorial; C5 on C4 equatorial; C15 on C14 equatorial; C19 on C20 equatorial,1.50
3,H21-O1-C2-C3 56°; C3-C4-C5-C6 61°; C4-C5-C6-C7 -94°; O1 on C2 equatorial; C5 on C4 equatorial; C15 on C14 equatorial; C19 on C20 equatorial,6.36
4,H21-O1-C2-C3 -53°; C3-C4-C5-C6 -42°; C4-C5-C6-C7 -66°; O1 on C2 equatorial; C5 on C4 equatorial; C15 on C14 equatorial; C19 on C20 equatorial,8.86
5,H21-O1-C2-C3 -51°; C3-C4-C5-C6 61°; C4-C5-C6-C7 -177°; O1 on C2 equatorial; C5 on C4 equatorial; C15 on C14 equatorial; C19 on C20 equatorial,9.30